Bonds broken and formed, computed (isolated molecules, 298.15 K, bond dissociation enthalpies in kJ/mol, machine-learned potential, ±2 kJ/mol)

N#CC(CO)CO + Br → N#CC(CO)CBr + O
Broken: C-O in N#CC(CO)CO 398.5, Br-H in Br 364.7
Formed: C-Br in N#CC(CO)CBr 295.2, O-H in O 496.4
ΔH = 763.2 - 791.6 = -28.4 kJ/mol

N#CCC(Br)CO + OO → OCC(O)Br + N#CCO
Broken: C-C in N#CCC(Br)CO 346.3, O-O in OO 209.5
Formed: C-O in OCC(O)Br 416.7, C-O in N#CCO 348.4
ΔH = 555.8 - 765.1 = -209.3 kJ/mol